**Enthalpies of isomers, computed (gas phase, 298.15 K, from a machine-learned potential, ±0.01 eV)**

C7H11ClN4O3

| isomer | enthalpy above the lowest of these (eV) |
| --- | --- |
| CN1C[C@@](Cl)([N+](=O)[O-])CC[C@H]1NOC#N | 0.009 |
| CN1C[C@@](Cl)([N+](=O)[O-])CC[C@@H]1NOC#N | 0.000 |

C12H20O

| isomer | enthalpy above the lowest of these (eV) |
| --- | --- |
| C[C@@]12CCC[C@@H]1[C@@H]1OCC[C@H]1CC2 | 0.107 |
| C[C@@]12CCC[C@@H]1[C@H]1OCC[C@H]1CC2 | 0.000 |
| C[C@@]12CCC[C@H]1[C@@H]1OCC[C@H]1CC2 | 0.198 |
| C[C@@]12CCC[C@H]1[C@@H]1OCC[C@@H]1CC2 | 0.137 |

C9H13NO2

| isomer | enthalpy above the lowest of these (eV) |
| --- | --- |
| C=CCCC(=O)/C=C\NC(C)=O | 0.000 |
| C=CCCC(=O)/C=C/NC(C)=O | 0.248 |

C6H9N4OP

| isomer | enthalpy above the lowest of these (eV) |
| --- | --- |
| CP(C)c1nncnc1/C=N\O | 0.063 |
| CP(C)c1nncnc1/C=N/O | 0.000 |

C11H16N2O3

| isomer | enthalpy above the lowest of these (eV) |
| --- | --- |
| CC(C)(CCCC=O)c1coc(/C=N\O)n1 | 0.000 |
| CC(C)(CCCC=O)c1coc(/C=N/O)n1 | 0.019 |

C8H15FN2O9S3

| isomer | enthalpy above the lowest of these (eV) |
| --- | --- |
| CS(=O)(=O)C1(S(C)(=O)=O)O[C@@H]([N+](=O)[O-])C[C@@H](F)[C@@]1(N)S(C)(=O)=O | 0.136 |
| CS(=O)(=O)C1(S(C)(=O)=O)O[C@@H]([N+](=O)[O-])C[C@H](F)[C@]1(N)S(C)(=O)=O | 0.268 |
| CS(=O)(=O)C1(S(C)(=O)=O)O[C@@H]([N+](=O)[O-])C[C@@H](F)[C@]1(N)S(C)(=O)=O | 0.000 |

C9H16ClP

| isomer | enthalpy above the lowest of these (eV) |
| --- | --- |
| C=C[C@@H](Cl)C[C@@H](C=C)P(C)C | 0.000 |
| C=C[C@@H](Cl)C[C@H](C=C)P(C)C | 0.014 |

C7H16NOP

| isomer | enthalpy above the lowest of these (eV) |
| --- | --- |
| CN(C)/C=C/OCP(C)C | 0.000 |
| CN(C)/C=C\OCP(C)C | 0.036 |